**Computed conformers (isolated molecules, atoms numbered as in the SMILES, hydrogens last, from a machine-learned potential, ±0.1 kcal/mol)**

C#C[C@H]1C[C@H]2[C@@H](CC[C@H]2NN)C[C@H]1CCO

conformer: shape, energy above the lowest (kcal/mol)
- 1: C8-C9-N10-N11 -69°; C9-N10-N11-H29 -82°; C12-C13-C14-C15 -174°; C13-C14-C15-O16 -69°; C14-C15-O16-H38 -41°; C2 on C3 axial; C9 on C5 equatorial; C7 on C6 equatorial; C14 on C13 equatorial, 0.00
- 2: C8-C9-N10-N11 -73°; C9-N10-N11-H29 -29°; C12-C13-C14-C15 -178°; C13-C14-C15-O16 175°; C14-C15-O16-H38 -58°; C2 on C3 axial; C9 on C5 equatorial; C7 on C6 equatorial; C14 on C13 equatorial, 0.01
- 3: C8-C9-N10-N11 -66°; C9-N10-N11-H29 -155°; C12-C13-C14-C15 179°; C13-C14-C15-O16 53°; C14-C15-O16-H38 64°; C2 on C3 axial; C9 on C5 equatorial; C7 on C6 equatorial; C14 on C13 equatorial, 1.07
- 4: C8-C9-N10-N11 -68°; C9-N10-N11-H29 159°; C12-C13-C14-C15 -68°; C13-C14-C15-O16 -178°; C14-C15-O16-H38 58°; C2 on C3 axial; C9 on C5 equatorial; C7 on C6 equatorial; C14 on C13 equatorial, 1.12
- 5: C8-C9-N10-N11 -162°; C9-N10-N11-H29 -157°; C12-C13-C14-C15 -65°; C13-C14-C15-O16 -174°; C14-C15-O16-H38 -177°; C2 on C3 axial; C9 on C5 equatorial; C7 on C6 equatorial; C14 on C13 equatorial, 1.17

NN[C@]1(F)CCOC[C@H]1C(=O)O

- 1: H13-N1-N2-C3 -87°; N1-N2-C3-F4 62°; C8-C9-C10-O11 160°; C9-C10-O12-H23 -178°; N2 on C3 equatorial; F4 on C3 axial; C10 on C9 equatorial; hydrogen bond N2-H···O11 2.03 Å, 0.00
- 2: H13-N1-N2-C3 -86°; N1-N2-C3-F4 61°; C8-C9-C10-O11 5°; C9-C10-O12-H23 179°; N2 on C3 equatorial; F4 on C3 axial; C10 on C9 equatorial, 0.95
- 3: H13-N1-N2-C3 85°; N1-N2-C3-F4 -60°; C8-C9-C10-O11 -112°; C9-C10-O12-H23 -177°; N2 on C3 equatorial; F4 on C3 axial; C10 on C9 equatorial, 2.67
- 4: H13-N1-N2-C3 -85°; N1-N2-C3-F4 -58°; C8-C9-C10-O11 -106°; C9-C10-O12-H23 10°; N2 on C3 equatorial; F4 on C3 axial; C10 on C9 equatorial, 3.08
- 5: H13-N1-N2-C3 79°; N1-N2-C3-F4 -48°; C8-C9-C10-O11 -16°; C9-C10-O12-H23 -10°; N2 on C3 equatorial; F4 on C3 axial; C10 on C9 equatorial, 3.23

NN[C@]1(F)CCOC[C@@H]1C(=O)O

- 1: H13-N1-N2-C3 -84°; N1-N2-C3-F4 61°; C8-C9-C10-O11 -96°; C9-C10-O12-H23 -178°; N2 on C3 axial; F4 on C3 equatorial; C10 on C9 equatorial; hydrogen bond N2-H···O11 2.04 Å, 0.00
- 2: H13-N1-N2-C3 85°; N1-N2-C3-F4 -60°; C8-C9-C10-O11 -94°; C9-C10-O12-H23 -176°; N2 on C3 equatorial; F4 on C3 axial; C10 on C9 axial, 1.77
- 3: H13-N1-N2-C3 -90°; N1-N2-C3-F4 -49°; C8-C9-C10-O11 -18°; C9-C10-O12-H23 -178°; N2 on C3 axial; F4 on C3 equatorial; C10 on C9 equatorial, 2.16
- 4: H13-N1-N2-C3 35°; N1-N2-C3-F4 -56°; C8-C9-C10-O11 -4°; C9-C10-O12-H23 8°; N2 on C3 axial; F4 on C3 equatorial; C10 on C9 equatorial, 2.76
- 5: H13-N1-N2-C3 69°; N1-N2-C3-F4 -63°; C8-C9-C10-O11 -17°; C9-C10-O12-H23 10°; N2 on C3 equatorial; F4 on C3 axial; C10 on C9 axial, 3.07

C=C[C@H](Oc1ccccc1)S/C=C/OC(F)(F)F

- 1: C1-C2-C3-O4 7°; C2-C3-O4-C5 84°; C3-O4-C5-C6 -10°; C2-C3-S11-C12 62°; C3-S11-C12-C13 -124°, 0.00
- 2: C1-C2-C3-O4 -126°; C2-C3-O4-C5 163°; C3-O4-C5-C6 -179°; C2-C3-S11-C12 65°; C3-S11-C12-C13 -124°, 0.01
- 3: C1-C2-C3-O4 5°; C2-C3-O4-C5 164°; C3-O4-C5-C6 -1°; C2-C3-S11-C12 62°; C3-S11-C12-C13 -123°, 0.14
- 4: C1-C2-C3-O4 -139°; C2-C3-O4-C5 85°; C3-O4-C5-C6 -11°; C2-C3-S11-C12 178°; C3-S11-C12-C13 124°, 0.75
- 5: C1-C2-C3-O4 10°; C2-C3-O4-C5 81°; C3-O4-C5-C6 174°; C2-C3-S11-C12 64°; C3-S11-C12-C13 -117°, 0.96

C=C[C@H](Oc1ccccc1)S/C=C\OC(F)(F)F

- 1: C1-C2-C3-O4 2°; C2-C3-O4-C5 165°; C3-O4-C5-C6 177°; C2-C3-S11-C12 62°; C3-S11-C12-C13 180°, 0.00
- 2: C1-C2-C3-O4 5°; C2-C3-O4-C5 90°; C3-O4-C5-C6 161°; C2-C3-S11-C12 -172°; C3-S11-C12-C13 166°, 1.20
- 3: C1-C2-C3-O4 -125°; C2-C3-O4-C5 165°; C3-O4-C5-C6 177°; C2-C3-S11-C12 69°; C3-S11-C12-C13 -164°, 1.40
- 4: C1-C2-C3-O4 -135°; C2-C3-O4-C5 160°; C3-O4-C5-C6 -176°; C2-C3-S11-C12 -66°; C3-S11-C12-C13 -52°, 1.74
- 5: C1-C2-C3-O4 -129°; C2-C3-O4-C5 160°; C3-O4-C5-C6 -176°; C2-C3-S11-C12 -68°; C3-S11-C12-C13 -178°, 2.23

NN[C@H]1CC[C@H](S(=O)(=O)N[C@@H]2CCSC2)C1

- 1: H17-N1-N2-C3 -30°; N1-N2-C3-C4 172°; C5-C6-S7-O8 -66°; C6-S7-N10-C11 -97°; S7-N10-C11-C12 -76°, 0.00
- 2: H17-N1-N2-C3 155°; N1-N2-C3-C4 177°; C5-C6-S7-O8 -169°; C6-S7-N10-C11 112°; S7-N10-C11-C12 -154°, 0.78
- 3: H17-N1-N2-C3 156°; N1-N2-C3-C4 177°; C5-C6-S7-O8 178°; C6-S7-N10-C11 105°; S7-N10-C11-C12 -75°, 1.05
- 4: H17-N1-N2-C3 -30°; N1-N2-C3-C4 171°; C5-C6-S7-O8 177°; C6-S7-N10-C11 96°; S7-N10-C11-C12 -155°, 1.08
- 5: H17-N1-N2-C3 -87°; N1-N2-C3-C4 74°; C5-C6-S7-O8 67°; C6-S7-N10-C11 -99°; S7-N10-C11-C12 -169°, 1.39